**Enthalpies of isomers, calculated (gas phase, 298.15 K)**

C8H9BFNO3 (±0.2 kcal/mol)

isomer: relative enthalpy (kcal/mol)
- O/N=C(\CB(O)O)c1ccc(F)cc1: 0.0
- O/N=C(/CB(O)O)c1ccc(F)cc1: 3.3

C7H12ClNO (±0.2 kcal/mol)

- NC[C@H]1CCC(=O)[C@H](Cl)C1: 0.0
- NC[C@H]1CCC(=O)[C@@H](Cl)C1: 1.2

C7H8FNO2S (±0.5 kcal/mol)

- O=C(O)[C@H](NCF)c1cccs1: 0.0
- O=S(=O)(NCF)c1ccccc1: 11.9
- CNS(=O)(=O)c1cccc(F)c1: 14.9

C14H21NO5 (±0.3 kcal/mol)

- CCO[C@H](O)Cc1cccn1C(=O)[C@H]1COCCCO1: 0.0
- CCO[C@H](O)Cc1cccn1C(=O)[C@@H]1COCCCO1: 0.2

C12H13ClO (±0.2 kcal/mol)

- C=C[C@H](C)O/C=C\c1ccc(Cl)cc1: 0.0
- C=C[C@H](C)O/C=C/c1ccc(Cl)cc1: 1.0

C4H5FN2O2 (±0.19 kcal/mol)

- NC(=O)[C@H]1NC(=O)[C@@H]1F: 0.0
- NC(=O)[C@H]1NC(=O)[C@H]1F: 0.0